**Reaction enthalpies from bond strengths (calculated, isolated molecules, 298.15 K, bond dissociation enthalpies in kJ/mol, machine-learned potential, ±2 kJ/mol)**

CC(=O)c1cccnc1S(C)(=O)=O + ammonia, N → acetamide, CC(N)=O + 2-methylsulfonylpyridine, CS(=O)(=O)c1ccccn1
Broken: C-C in CC(=O)c1cccnc1S(C)(=O)=O 400, N-H in ammonia, N 449
Formed: C-N in acetamide, CC(N)=O 410, C-H in 2-methylsulfonylpyridine, CS(=O)(=O)c1ccccn1 485
ΔH = 849 - 895 = -46 kJ/mol